# Computed reaction enthalpies from bond strengths (isolated molecules, 298.15 K, bond dissociation enthalpies in kcal/mol, ±0.4 kcal/mol)

Cn1cccc1 + methane (C) → Cc1ccn(C)c1 + hydrogen ([H][H]); broken C-H in Cn1cccc1 119.2, C-H in methane (C) 104.7; formed C-C in Cc1ccn(C)c1 109.0, H-H in hydrogen ([H][H]) 104.1; ΔH 223.9 - 213.1 = 10.8 kcal/mol